# Calculated conformers (gas phase, atoms numbered as in the SMILES, hydrogens last, machine-learned potential, ±0.1 kcal/mol)

## C=C(C)C[C@H](Cl)C(=C)C

conformer: shape | energy above the lowest (kcal/mol)
- 1: C1-C2-C4-C5 -121°; C2-C4-C5-Cl6 -179°; C4-C5-C7-C8 -124° | 0.00
- 2: C1-C2-C4-C5 127°; C2-C4-C5-Cl6 -60°; C4-C5-C7-C8 -123° | 0.67
- 3: C1-C2-C4-C5 90°; C2-C4-C5-Cl6 -172°; C4-C5-C7-C8 -121° | 0.82
- 4: C1-C2-C4-C5 10°; C2-C4-C5-Cl6 -175°; C4-C5-C7-C8 -136° | 1.19
- 5: C1-C2-C4-C5 -108°; C2-C4-C5-Cl6 -79°; C4-C5-C7-C8 -123° | 1.82

## C=C(C)C[C@H](Cl)COC

- 1: C1-C2-C4-C5 125°; C2-C4-C5-Cl6 -62°; C4-C5-C7-O8 -65°; C5-C7-O8-C9 -178° | 0.00
- 2: C1-C2-C4-C5 102°; C2-C4-C5-Cl6 73°; C4-C5-C7-O8 -60°; C5-C7-O8-C9 174° | 0.72
- 3: C1-C2-C4-C5 -3°; C2-C4-C5-Cl6 -72°; C4-C5-C7-O8 -64°; C5-C7-O8-C9 -180° | 0.75
- 4: C1-C2-C4-C5 -84°; C2-C4-C5-Cl6 -68°; C4-C5-C7-O8 -64°; C5-C7-O8-C9 -180° | 0.99
- 5: C1-C2-C4-C5 -121°; C2-C4-C5-Cl6 -174°; C4-C5-C7-O8 -172°; C5-C7-O8-C9 -178° | 1.02